## Molecules in contact (computed, isolated molecules, best geometry found, against the relaxed molecules far apart, from a machine-learned potential, ±0.4 kJ/mol)

pair	interaction energy (kJ/mol)
C#CC(C)(C)C with toluene, Cc1ccccc1	-15.7
2-propanol, CC(C)O with dimethyl sulfide, CSC	-24.4
C[C@@H](N)C(N)=O with c1cnc[nH]1	-38.1
C=CCC1=CC1 with chloromethane, CCl	-13.1
C=C=CC(F)F with uracil, O=c1cc[nH]c(=O)[nH]1	-30.5
CP(C)CCBr with dimethyl sulfide, CSC	-15.6